Computed conformers of CO[C@@](O)(CP(C)C)N(C)C (isolated molecules, atoms numbered as in the SMILES, hydrogens last, ±0.004 eV)

conformer	shape	relative energy (eV)
1	C1-O2-C3-O4 -58°; O2-C3-O4-H15 171°; O2-C3-C5-P6 -178°; C3-C5-P6-C7 165°; O2-C3-N9-C10 66°	0.000
2	C1-O2-C3-O4 168°; O2-C3-O4-H15 64°; O2-C3-C5-P6 -55°; C3-C5-P6-C7 93°; O2-C3-N9-C10 -172°	0.013
3	C1-O2-C3-O4 53°; O2-C3-O4-H15 -86°; O2-C3-C5-P6 49°; C3-C5-P6-C7 173°; O2-C3-N9-C10 -45°	0.042
4	C1-O2-C3-O4 -50°; O2-C3-O4-H15 -74°; O2-C3-C5-P6 63°; C3-C5-P6-C7 179°; O2-C3-N9-C10 -38°	0.086